# Electron affinities of radicals, computed (gas phase, 298.15 K, ±0.5 kcal/mol)

radical             anion                electron affinity (kcal/mol)
CN(C)c1nnc([NH])s1  CN(C)c1nnc([NH-])s1  45.0